# Reaction enthalpies from bond strengths (calculated, isolated molecules, 298.15 K, bond dissociation enthalpies in kJ/mol, ±2 kJ/mol)

CC(=O)NC1CCCCC1F + O (water) → CC(=O)NO + FC1CCCCC1 (fluorocyclohexane)
Broken: N-C in CC(=O)NC1CCCCC1F 409.7, O-H in O (water) 496.4
Formed: N-O in CC(=O)NO 294.1, C-H in FC1CCCCC1 (fluorocyclohexane) 419.2
ΔH = 906.1 - 713.3 = 192.8 kJ/mol